Bonds broken and formed, computed (isolated molecules, 298.15 K, bond dissociation enthalpies in kJ/mol, machine-learned potential, ±2 kJ/mol)

COCCOP(=O)(O)OC + C (methane) -> COCCOP(C)(=O)O + CO (methanol); broken P-O in COCCOP(=O)(O)OC 471.5, C-H in C (methane) 438.0; formed P-C in COCCOP(C)(=O)O 403.6, O-H in CO (methanol) 438.1; ΔH 909.5 - 841.7 = 67.8 kJ/mol